## Bonds broken and formed, computed (isolated molecules, 298.15 K, bond dissociation enthalpies in kJ/mol, ±2 kJ/mol)

CCc1c[nH]c(S)n1 + ClCl → CCCl + Sc1nc(Cl)c[nH]1; broken C-C in CCc1c[nH]c(S)n1 456, Cl-Cl in ClCl 242; formed C-Cl in CCCl 354, C-Cl in Sc1nc(Cl)c[nH]1 419; ΔH 698 - 773 = -75 kJ/mol

CC(=O)OC(F)CP(C)C + Cl → CC(=O)OC(F)(Cl)CP(C)C + [H][H]; broken C-H in CC(=O)OC(F)CP(C)C 421, Cl-H in Cl 431; formed C-Cl in CC(=O)OC(F)(Cl)CP(C)C 342, H-H in [H][H] 435; ΔH 852 - 777 = 75 kJ/mol